Computed conformers (gas phase, atoms numbered as in the SMILES, hydrogens last, from a machine-learned potential, ±0.4 kJ/mol):

**C=C(/C=C\CCO)c1ccc(C(F)(F)F)cc1**

conformer  shape                                                                                       energy above the lowest (kJ/mol)
1          C1-C2-C3-C4 -47°; C3-C4-C5-C6 111°; C4-C5-C6-O7 -61°; C5-C6-O7-H26 60°; C1-C2-C8-C9 147°    0.0
2          C1-C2-C3-C4 -147°; C3-C4-C5-C6 93°; C4-C5-C6-O7 -65°; C5-C6-O7-H26 55°; C1-C2-C8-C9 49°     2.6
3          C1-C2-C3-C4 63°; C3-C4-C5-C6 120°; C4-C5-C6-O7 -64°; C5-C6-O7-H26 -179°; C1-C2-C8-C9 38°    4.4
4          C1-C2-C3-C4 143°; C3-C4-C5-C6 132°; C4-C5-C6-O7 -64°; C5-C6-O7-H26 -60°; C1-C2-C8-C9 -46°   4.7
5          C1-C2-C3-C4 152°; C3-C4-C5-C6 -137°; C4-C5-C6-O7 -64°; C5-C6-O7-H26 177°; C1-C2-C8-C9 133°  5.4

**C=C(/C=C/CCO)c1ccc(Cl)cc1**

conformer  shape                                                                                        energy above the lowest (kJ/mol)
1          C1-C2-C3-C4 170°; C3-C4-C5-C6 104°; C4-C5-C6-O7 -64°; C5-C6-O7-H23 52°; C1-C2-C8-C9 -53°     0.0
2          C1-C2-C3-C4 -168°; C3-C4-C5-C6 124°; C4-C5-C6-O7 -63°; C5-C6-O7-H23 -179°; C1-C2-C8-C9 51°   5.8
3          C1-C2-C3-C4 -179°; C3-C4-C5-C6 -122°; C4-C5-C6-O7 -63°; C5-C6-O7-H23 175°; C1-C2-C8-C9 -93°  8.2
4          C1-C2-C3-C4 -179°; C3-C4-C5-C6 -115°; C4-C5-C6-O7 -175°; C5-C6-O7-H23 -65°; C1-C2-C8-C9 86°  8.7
5          C1-C2-C3-C4 180°; C3-C4-C5-C6 115°; C4-C5-C6-O7 -180°; C5-C6-O7-H23 -63°; C1-C2-C8-C9 -88°   8.7

**C=C(/C=C\CCO)c1ccc(Cl)cc1**

conformer  shape                                                                                       energy above the lowest (kJ/mol)
1          C1-C2-C3-C4 -48°; C3-C4-C5-C6 111°; C4-C5-C6-O7 -61°; C5-C6-O7-H23 59°; C1-C2-C8-C9 -33°    0.0
2          C1-C2-C3-C4 148°; C3-C4-C5-C6 -90°; C4-C5-C6-O7 64°; C5-C6-O7-H23 -54°; C1-C2-C8-C9 -52°    2.6
3          C1-C2-C3-C4 61°; C3-C4-C5-C6 112°; C4-C5-C6-O7 -63°; C5-C6-O7-H23 -60°; C1-C2-C8-C9 -146°   3.8
4          C1-C2-C3-C4 -152°; C3-C4-C5-C6 -116°; C4-C5-C6-O7 179°; C5-C6-O7-H23 -66°; C1-C2-C8-C9 51°  4.4
5          C1-C2-C3-C4 151°; C3-C4-C5-C6 -136°; C4-C5-C6-O7 -64°; C5-C6-O7-H23 176°; C1-C2-C8-C9 -45°  5.9

**C=C(/C=C/CCO)c1ccccc1**

conformer  shape                                                                                        energy above the lowest (kJ/mol)
1          C1-C2-C3-C4 170°; C3-C4-C5-C6 103°; C4-C5-C6-O7 -64°; C5-C6-O7-H22 52°; C1-C2-C8-C9 124°     0.0
2          C1-C2-C3-C4 168°; C3-C4-C5-C6 -127°; C4-C5-C6-O7 63°; C5-C6-O7-H22 -180°; C1-C2-C8-C9 127°   7.0
3          C1-C2-C3-C4 179°; C3-C4-C5-C6 116°; C4-C5-C6-O7 178°; C5-C6-O7-H22 179°; C1-C2-C8-C9 -86°    8.4
4          C1-C2-C3-C4 -179°; C3-C4-C5-C6 -13°; C4-C5-C6-O7 -66°; C5-C6-O7-H22 49°; C1-C2-C8-C9 90°     8.5
5          C1-C2-C3-C4 -179°; C3-C4-C5-C6 -121°; C4-C5-C6-O7 -65°; C5-C6-O7-H22 174°; C1-C2-C8-C9 -93°  9.0

**C=C(/C=C/CCO)c1ccco1**

conformer  shape                                                                                      energy above the lowest (kJ/mol)
1          C1-C2-C3-C4 -39°; C3-C4-C5-C6 106°; C4-C5-C6-O7 -63°; C5-C6-O7-H21 53°; C1-C2-C8-C9 174°   0.0
2          C1-C2-C3-C4 -40°; C3-C4-C5-C6 -105°; C4-C5-C6-O7 64°; C5-C6-O7-H21 -50°; C1-C2-C8-C9 172°  1.1
3          C1-C2-C3-C4 168°; C3-C4-C5-C6 -110°; C4-C5-C6-O7 62°; C5-C6-O7-H21 -51°; C1-C2-C8-C9 -38°  1.8
4          C1-C2-C3-C4 162°; C3-C4-C5-C6 120°; C4-C5-C6-O7 64°; C5-C6-O7-H21 -173°; C1-C2-C8-C9 153°  5.6
5          C1-C2-C3-C4 42°; C3-C4-C5-C6 119°; C4-C5-C6-O7 176°; C5-C6-O7-H21 179°; C1-C2-C8-C9 -172°  6.8

**C=C(/C=C\CCO)c1ccco1**

conformer  shape                                                                                      energy above the lowest (kJ/mol)
1          C1-C2-C3-C4 -49°; C3-C4-C5-C6 111°; C4-C5-C6-O7 -61°; C5-C6-O7-H21 58°; C1-C2-C8-C9 173°   0.0
2          C1-C2-C3-C4 -58°; C3-C4-C5-C6 -109°; C4-C5-C6-O7 67°; C5-C6-O7-H21 -46°; C1-C2-C8-C9 174°  2.3
3          C1-C2-C3-C4 80°; C3-C4-C5-C6 115°; C4-C5-C6-O7 -58°; C5-C6-O7-H21 -46°; C1-C2-C8-C9 -170°  4.3
4          C1-C2-C3-C4 84°; C3-C4-C5-C6 117°; C4-C5-C6-O7 -57°; C5-C6-O7-H21 -46°; C1-C2-C8-C9 -174°  4.4
5          C1-C2-C3-C4 -51°; C3-C4-C5-C6 117°; C4-C5-C6-O7 -66°; C5-C6-O7-H21 178°; C1-C2-C8-C9 174°  4.6